Calculated deprotonation enthalpy by substituent (gas phase, 298.15 K, ±0.5 kcal/mol):

substituent: molecule | product | deprotonation enthalpy (kcal/mol)
- hydroxy: CC#CC(=O)CC(=O)O | CC#CC(=O)[CH-]C(=O)O | 326.9
- carboxy: CC#CC(=O)CC(=O)C(=O)O | CC#CC(=O)[CH-]C(=O)C(=O)O | 320.6
- 2-thienyl: CC#CC(=O)CC(=O)c1cccs1 | CC#CC(=O)[CH-]C(=O)c1cccs1 | 335.3
- H: CC#CC(=O)CC=O | CC#CC(=O)[CH-]C=O | 333.6
- acetamido: CC#CC(=O)CC(=O)NC(C)=O | CC#CC(=O)[CH-]C(=O)NC(C)=O | 325.4
- 4-fluorophenyl: CC#CC(=O)CC(=O)c1ccc(F)cc1 | CC#CC(=O)[CH-]C(=O)c1ccc(F)cc1 | 335.0